## Conformers (computed, gas phase, atoms numbered as in the SMILES, hydrogens last, ±0.4 kJ/mol)

### N#C[C@@]1(CC(=O)[C@@H]2COC[C@H]3CCOCO[C@@H]32)CS[C@@H]1S

| conformer | shape | relative energy (kJ/mol) |
| --- | --- | --- |
| 1 | C2-C3-C4-C5 64°; C3-C4-C5-O6 1°; C4-C5-C7-C8 91°; S19-C20-S21-H40 -42°; C5 on C7 axial; C12 on C11 equatorial; O16 on C17 equatorial | 0.0 |
| 2 | C2-C3-C4-C5 65°; C3-C4-C5-O6 8°; C4-C5-C7-C8 73°; S19-C20-S21-H40 173°; C5 on C7 axial; C12 on C11 equatorial; O16 on C17 equatorial | 9.1 |
| 3 | C2-C3-C4-C5 68°; C3-C4-C5-O6 2°; C4-C5-C7-C8 77°; S19-C20-S21-H40 174°; C5 on C7 axial; C12 on C11 equatorial; O16 on C17 equatorial | 11.6 |
| 4 | C2-C3-C4-C5 67°; C3-C4-C5-O6 0°; C4-C5-C7-C8 -78°; S19-C20-S21-H40 60°; C5 on C7 axial; C12 on C11 equatorial; O16 on C17 equatorial | 13.7 |
| 5 | C2-C3-C4-C5 -60°; C3-C4-C5-O6 -21°; C4-C5-C7-C8 29°; S19-C20-S21-H40 175° | 16.2 |

### N#C[C@@]1(CC(=O)[C@@H]2COC[C@H]3CCOCO[C@H]32)CS[C@@H]1S

| conformer | shape | relative energy (kJ/mol) |
| --- | --- | --- |
| 1 | C2-C3-C4-C5 176°; C3-C4-C5-O6 -44°; C4-C5-C7-C8 -152°; S19-C20-S21-H40 -36°; C5 on C7 equatorial; C12 on C11 axial; O16 on C17 equatorial | 0.0 |
| 2 | C2-C3-C4-C5 -63°; C3-C4-C5-O6 -7°; C4-C5-C7-C8 -136°; S19-C20-S21-H40 -30° | 7.7 |
| 3 | C2-C3-C4-C5 61°; C3-C4-C5-O6 8°; C4-C5-C7-C8 -40°; S19-C20-S21-H40 155° | 13.2 |
| 4 | C2-C3-C4-C5 65°; C3-C4-C5-O6 4°; C4-C5-C7-C8 -85°; S19-C20-S21-H40 -36° | 16.9 |

### CO[C@@](O)(Cc1ccc([N+](=O)[O-])cc1)S(C)(=O)=O

| conformer | shape | relative energy (kJ/mol) |
| --- | --- | --- |
| 1 | C1-O2-C3-O4 39°; O2-C3-O4-H22 -87°; O2-C3-C5-C6 55°; C3-C5-C6-C7 104°; C8-C9-N10-O11 -180°; hydrogen bond O4-H···O18 2.06 Å | 0.0 |
| 2 | C1-O2-C3-O4 -47°; O2-C3-O4-H22 -74°; O2-C3-C5-C6 54°; C3-C5-C6-C7 105°; C8-C9-N10-O11 -179°; hydrogen bond O4-H···O17 2.08 Å | 2.3 |
| 3 | C1-O2-C3-O4 -60°; O2-C3-O4-H22 -156°; O2-C3-C5-C6 179°; C3-C5-C6-C7 -99°; C8-C9-N10-O11 -1°; hydrogen bond O4-H···O17 2.20 Å | 12.1 |
| 4 | C1-O2-C3-O4 51°; O2-C3-O4-H22 -81°; O2-C3-C5-C6 -58°; C3-C5-C6-C7 93°; C8-C9-N10-O11 0°; hydrogen bond O4-H···O17 2.13 Å | 13.3 |